# Heats of reaction, calculated (gas phase, 298.15 K, ±0.8 kcal/mol)

{"reaction": "Cc1ccc(CC(C#N)C(C)(C)C)cc1 + ClCl → Cc1ccc(CC(Cl)(C#N)C(C)(C)C)cc1 + Cl", "heat_of_reaction_kcal_per_mol": -25.1}
{"reaction": "Cc1ccc(CC(C#N)C(C)(C)C)cc1 + ClCl → Cc1ccc(CC(C#N)C(C)(C)C)cc1Cl + Cl", "heat_of_reaction_kcal_per_mol": -30.4}
{"reaction": "Cc1ccc(CC(C#N)CO)cc1 + C → CO + Cc1ccc(CC(C)C#N)cc1", "heat_of_reaction_kcal_per_mol": 6.3}
{"reaction": "Cc1ccc(CC(C#N)CO)cc1 → Cc1ccc(CC(C#N)C=O)cc1 + [H][H]", "heat_of_reaction_kcal_per_mol": 21.2}
{"reaction": "Cc1ccc(CC(C#N)c2ccc(F)cc2)cc1 + ClCl → Cc1ccc(CC(C#N)c2ccc(F)cc2Cl)cc1 + Cl", "heat_of_reaction_kcal_per_mol": -29.1}
{"reaction": "Cc1ccc(CC(C#N)c2ccc(F)cc2)cc1 + O → Cc1ccc(CC(C(N)=O)c2ccc(F)cc2)cc1", "heat_of_reaction_kcal_per_mol": -18.2}
{"reaction": "N#CC(Br)C[N+](=O)[O-] → N#CC=C[N+](=O)[O-] + Br", "heat_of_reaction_kcal_per_mol": 12.8}
{"reaction": "N#CC(Br)C[N+](=O)[O-] + 3 [H][H] → N#CC(Br)CN + 2 O", "heat_of_reaction_kcal_per_mol": -109.8}
{"reaction": "N#CC(Br)Cc1ccc(N)cc1 + ClCl → N#CC(Cl)(Br)Cc1ccc(N)cc1 + Cl", "heat_of_reaction_kcal_per_mol": -22.3}
{"reaction": "N#CC(Br)Cc1ccc(N)cc1 + ClCl → N#CC(Br)C(Cl)c1ccc(N)cc1 + Cl", "heat_of_reaction_kcal_per_mol": -26.9}
{"reaction": "N#CC(C#N)Cc1ccc(C(F)(F)F)cc1 + ClCl → N#CC(Cl)(C#N)Cc1ccc(C(F)(F)F)cc1 + Cl", "heat_of_reaction_kcal_per_mol": -20.7}
{"reaction": "N#CC(C#N)Cc1ccc(C(F)(F)F)cc1 + ClCl → N#CC(C#N)C(Cl)c1ccc(C(F)(F)F)cc1 + Cl", "heat_of_reaction_kcal_per_mol": -25.5}